Computed conformers (gas phase, atoms numbered as in the SMILES, hydrogens last, from a machine-learned potential, ±0.4 kJ/mol)

CN(C)c1cccc(CCC[C@@H]2CN[C@@H]3CCCCN[C@H]3C2)c1

conformer  shape                                                                                                                                                                 ΔE (kJ/mol)
1          C1-N2-C4-C5 176°; C7-C8-C9-C10 -79°; C8-C9-C10-C11 -67°; C9-C10-C11-C12 137°; C10-C11-C12-C13 -74°; C11 on C12 axial; C16 on C15 equatorial; N20 on C21 equatorial    0.0
2          C1-N2-C4-C5 -11°; C7-C8-C9-C10 66°; C8-C9-C10-C11 65°; C9-C10-C11-C12 -78°; C10-C11-C12-C13 -63°                                                                      9.7
3          C1-N2-C4-C5 18°; C7-C8-C9-C10 64°; C8-C9-C10-C11 57°; C9-C10-C11-C12 57°; C10-C11-C12-C13 176°; C11 on C12 axial; C16 on C15 equatorial; N20 on C21 equatorial        10.8
4          C1-N2-C4-C5 21°; C7-C8-C9-C10 -107°; C8-C9-C10-C11 61°; C9-C10-C11-C12 -180°; C10-C11-C12-C13 -74°; C11 on C12 axial; C16 on C15 equatorial; N20 on C21 equatorial    11.5
5          C1-N2-C4-C5 -163°; C7-C8-C9-C10 -93°; C8-C9-C10-C11 -176°; C9-C10-C11-C12 -59°; C10-C11-C12-C13 -58°; C11 on C12 axial; C16 on C15 equatorial; N20 on C21 equatorial  14.7

CN(C)c1cccc(CCC[C@@H]2CN[C@H]3CCCCN[C@@H]3C2)c1

conformer  shape                                                                                                                                                                      ΔE (kJ/mol)
1          C1-N2-C4-C5 19°; C7-C8-C9-C10 93°; C8-C9-C10-C11 -178°; C9-C10-C11-C12 179°; C10-C11-C12-C13 -171°; C11 on C12 equatorial; C16 on C15 equatorial; N20 on C21 equatorial    0.0
2          C1-N2-C4-C5 160°; C7-C8-C9-C10 -124°; C8-C9-C10-C11 61°; C9-C10-C11-C12 -163°; C10-C11-C12-C13 -169°; C11 on C12 equatorial; C16 on C15 equatorial; N20 on C21 equatorial  0.0
3          C1-N2-C4-C5 162°; C7-C8-C9-C10 -118°; C8-C9-C10-C11 63°; C9-C10-C11-C12 -167°; C10-C11-C12-C13 72°; C11 on C12 equatorial; C16 on C15 equatorial; N20 on C21 equatorial    2.8
4          C1-N2-C4-C5 -162°; C7-C8-C9-C10 117°; C8-C9-C10-C11 -60°; C9-C10-C11-C12 -73°; C10-C11-C12-C13 83°; C11 on C12 equatorial; C16 on C15 equatorial; N20 on C21 equatorial    12.7
5          C1-N2-C4-C5 18°; C7-C8-C9-C10 -104°; C8-C9-C10-C11 62°; C9-C10-C11-C12 -179°; C10-C11-C12-C13 -66°; C11 on C12 equatorial; C16 on C15 equatorial; N20 on C21 equatorial    17.4

CC(=O)N[C@@H]1CCNC(=O)C1

conformer  shape                                 ΔE (kJ/mol)
1          C1-C2-N4-C5 -179°; C2-N4-C5-C6 -71°   0.0
2          C1-C2-N4-C5 179°; C2-N4-C5-C6 -75°    0.2
3          C1-C2-N4-C5 -174°; C2-N4-C5-C6 -155°  5.2
4          C1-C2-N4-C5 -173°; C2-N4-C5-C6 -155°  6.8
5          C1-C2-N4-C5 176°; C2-N4-C5-C6 59°     12.0